# Geometry (calculated, gas phase, Å, at the energy minimum)

## N[C@](O)(C[SiH3])C1CC1, C5H13NOSi

Rotational constants (GHz): 2.652, 1.127, 1.007

21
N[C@](O)(C[SiH3])C1CC1
H 0.28 1.38 2.41
C 1.80 0.30 -1.32
Si -0.28 0.04 2.61
H -0.91 -2.09 -0.97
H 0.18 0.49 -2.81
O -0.53 -1.28 -1.31
H -1.69 0.14 3.02
H 1.91 -0.74 -1.56
H 2.71 0.82 -1.05
C 0.53 0.71 -0.64
H -2.02 0.82 -0.90
H 0.92 2.09 -2.33
N -1.75 0.35 -0.04
H 0.60 1.52 0.07
H -0.76 -1.90 1.21
C -0.49 -0.33 -0.24
H 0.47 -0.62 3.70
H -2.49 -0.31 0.19
H 0.91 -1.41 0.98
C -0.11 -1.03 1.07
C 0.74 1.05 -2.08

## O=C(N[C@H]1CO[C@H]2Nc3ccncc3C[C@H]12)c1ccccc1, C17H17N3O2

Rotational constants (GHz): 0.675, 0.120, 0.108

39
O=C(N[C@H]1CO[C@H]2Nc3ccncc3C[C@H]12)c1ccccc1
H 2.46 -0.07 6.72
H -0.71 -2.18 4.73
H -0.32 1.04 -0.76
C 0.63 -0.31 -2.13
C -1.80 0.12 -1.89
H 2.54 0.34 -3.94
C 0.82 -1.18 5.87
H 0.49 -1.57 6.82
H -2.91 -1.62 -0.06
C 1.93 -0.34 5.82
C -0.48 0.04 -1.16
H -2.66 1.42 -3.25
C 0.47 2.29 -5.48
H 3.23 0.80 4.54
C -0.67 2.17 -4.71
H -2.66 -0.30 1.10
H 1.61 -0.22 -1.66
H 0.52 -1.34 -2.46
H 2.05 0.19 2.48
C -2.38 -0.69 0.12
C 0.15 -1.52 4.71
H -2.00 -0.82 -2.42
N -0.08 -0.60 1.18
C 2.36 0.16 4.59
C -0.66 1.34 -3.59
N -1.79 1.24 -2.78
C 0.52 0.64 -3.31
O -2.75 0.29 -0.86
H 0.27 0.33 1.30
C -0.84 -0.90 -0.01
O -0.90 -2.42 2.24
H 0.47 2.94 -6.34
C 1.69 -0.18 3.43
C -0.20 -1.41 2.27
C 0.57 -1.01 3.48
H -1.56 2.73 -4.96
N 1.62 1.65 -5.22
H -0.65 -1.94 -0.27
C 1.61 0.86 -4.15

## O=C(N[C@H]1CO[C@@H]2Nc3ccncc3C[C@H]21)c1ccccc1, C17H17N3O2

Rotational constants (GHz): 0.515, 0.151, 0.135

39
O=C(N[C@H]1CO[C@@H]2Nc3ccncc3C[C@H]21)c1ccccc1
H -1.50 -0.93 0.60
H 0.87 -0.06 0.80
C -0.92 1.09 1.08
C -2.70 1.50 -0.38
N -2.17 -0.37 2.51
C 1.25 0.16 -2.85
H -3.16 2.41 0.00
C 0.24 -0.11 2.86
H 2.72 1.62 -3.36
N 1.26 -0.96 4.89
C 1.28 -1.87 -4.15
C 2.34 -1.38 -4.90
H 0.89 -2.86 -4.35
H -1.29 1.85 1.78
C 1.32 -0.33 3.72
C 2.86 -0.12 -4.63
C -1.17 1.61 -0.33
C 0.74 -1.11 -3.12
H 1.14 1.44 1.66
O 1.40 1.91 -1.25
H 3.68 0.27 -5.21
H 2.76 -1.97 -5.70
C 2.32 0.65 -3.60
C -1.02 -0.58 3.27
H -1.13 0.18 -1.91
H -3.07 1.31 -1.39
H -0.83 2.64 -0.46
O -3.06 0.40 0.47
C -1.91 -0.05 1.14
H -2.04 -1.62 4.86
C -1.09 -1.25 4.50
C 0.44 0.61 1.54
C 0.05 -1.41 5.26
N -0.55 0.79 -1.35
H 2.29 0.03 3.42
H -2.88 -1.08 2.65
H 0.00 -1.92 6.21
C 0.72 1.03 -1.76
H -0.06 -1.52 -2.52